A distorted molecule: calculated forces (hartree/bohr, ±0.00018) and positions (bohr); atoms in the order of the SMILES, hydrogens last

**O=C1N[C@H](B(O)O)[C@@H]1CF**

Energy above the relaxed shape: 0.0072 hartree

atom Fx Fy Fz x y z
O1 0.0060 0.0135 0.0003 -0.969 -5.016 -2.537
C2 -0.0174 -0.0498 0.0058 -0.071 -3.214 -1.446
N3 0.0064 -0.0035 0.0011 0.656 -2.978 1.052
C4 -0.0212 0.0240 -0.0041 1.650 -0.414 0.699
B5 0.0105 -0.0093 -0.0119 0.416 1.672 2.528
O6 -0.0081 0.0164 0.0113 1.136 4.111 2.218
O7 -0.0160 -0.0140 0.0091 -1.154 1.005 4.403
C8 -0.0057 0.0392 0.0068 0.618 -0.595 -2.108
C9 0.0292 0.0069 -0.0121 -1.564 1.189 -2.846
F10 -0.0062 -0.0009 0.0098 -3.381 1.210 -1.017
H11 -0.0028 0.0018 -0.0037 1.344 -4.357 2.185
H12 0.0178 -0.0051 0.0021 3.653 -0.195 0.654
H13 0.0095 -0.0144 -0.0128 0.271 5.266 3.387
H14 0.0071 0.0136 0.0002 -1.761 -0.729 4.248
H15 0.0005 -0.0002 -0.0032 2.110 -0.490 -3.509
H16 -0.0018 0.0025 -0.0012 -2.401 0.492 -4.590
H17 -0.0077 -0.0210 0.0026 -0.841 3.178 -3.099